Calculated bond dissociation enthalpy by substituent (gas phase, 298.15 K, from a machine-learned potential, ±2 kJ/mol)

substituent: molecule | product | bond dissociation enthalpy (kJ/mol)
formyl: NCc1ccccc1C=O | NCc1c[c]ccc1C=O + [H] | 471.0
methylthio: CSc1ccccc1CN | CSc1cc[c]cc1CN + [H] | 471.2
cyano: N#Cc1ccccc1CN | N#Cc1cc[c]cc1CN + [H] | 472.2
hydroxy: NCc1ccccc1O | NCc1c[c]ccc1O + [H] | 475.1
carboxy: NCc1ccccc1C(=O)O | NCc1c[c]ccc1C(=O)O + [H] | 472.8